Geometry of [N-]=[N+]=Cc1ccccn1 (2-diazomethylpyridine), C6H5N3, calculated (isolated molecules, Å, at the energy minimum)

14
[N-]=[N+]=Cc1ccccn1
H 1.3772 0.0066 2.4144
H -1.4318 -1.4748 -1.9779
H 0.2640 2.8655 -0.5760
C -0.9132 -1.5604 -1.0401
N -0.7967 -3.7761 -0.0304
H -0.8277 1.0080 -1.8184
N -0.8602 -2.7541 -0.5139
C 0.9103 1.5794 1.0269
C 0.2793 1.8593 -0.1817
C -0.2867 -0.4623 -0.3353
C 0.8976 0.2679 1.4799
H 1.3986 2.3519 1.6012
C -0.3284 0.8302 -0.8764
N 0.3176 -0.7411 0.8278

Rotational constants (GHz): 4.814, 1.119, 0.908